A distorted molecule: calculated positions (Å) and forces (kcal/mol/Å, ±0.2); atoms in the order of the SMILES, hydrogens last

## CC#CC(C#CC)c1ccccc1

Energy above the relaxed shape: 124.8 kcal/mol

atom	x (Å)	y (Å)	z (Å)	Fx (kcal/mol/Å)	Fy (kcal/mol/Å)	Fz (kcal/mol/Å)
C1	1.213	2.828	3.000	-38.5	7.5	-114.1
C2	0.850	1.594	2.088	-1.1	1.9	39.4
C3	0.548	0.500	1.613	27.5	104.3	47.7
C4	0.104	-0.555	0.842	-2.2	-128.4	3.3
C5	-1.377	-0.823	1.004	396.9	67.9	38.1
C6	-2.428	-0.961	0.740	-454.9	-54.7	-71.5
C7	-4.069	-1.104	0.706	126.5	-122.9	-40.6
C8	0.738	-0.547	-0.564	4.2	-59.3	4.7
C9	0.251	0.439	-1.490	-72.2	-2.5	234.5
C10	0.784	0.349	-2.593	43.9	82.0	-252.7
C11	1.718	-0.513	-3.102	-13.6	73.9	-118.8
C12	2.173	-1.414	-2.380	62.7	-211.0	212.0
C13	1.700	-1.609	-0.987	-69.9	115.2	-11.7
H14	1.270	3.699	2.187	8.5	-36.5	43.3
H15	0.385	3.158	3.626	5.7	-13.9	6.7
H16	2.153	2.659	3.449	17.0	1.3	16.0
H17	0.531	-1.553	1.288	-7.8	37.7	-10.2
H18	-4.233	-2.041	1.370	-3.1	35.1	-33.9
H19	-4.383	-0.302	1.181	-44.5	87.8	42.1
H20	-4.356	-1.234	-0.372	-1.3	3.7	32.7
H21	-0.465	1.240	-1.080	26.6	-32.5	-24.3
H22	0.543	1.091	-3.374	-7.2	-1.2	10.4
H23	2.107	-0.497	-4.118	-12.9	16.1	-0.6
H24	2.789	-2.330	-2.426	8.9	24.5	-45.0
H25	2.010	-2.387	-0.294	0.9	3.9	-7.5